## Geometry, computed (gas phase, Å, at the energy minimum)

### C[Si](C)(C)[C@H](O)Cl, C4H11ClOSi

Rotational constants (GHz): 2.180, 1.279, 1.091

18
C[Si](C)(C)[C@H](O)Cl
H -1.569 1.173 -1.266
H 2.182 -0.785 -0.861
H -1.854 -0.582 -2.672
H -0.658 -0.966 2.366
C -1.127 -0.703 1.417
C 1.463 -1.207 -0.159
H 0.023 2.354 1.063
C 0.813 1.622 0.895
H 1.036 -2.103 -0.609
C -0.806 0.402 -1.376
H -1.931 0.003 1.628
H -1.571 -1.605 0.997
Si 0.126 0.020 0.241
H 1.531 2.053 0.199
O -1.337 -0.781 -1.887
H 1.999 -1.502 0.744
Cl 0.362 1.149 -2.566
H 1.319 1.457 1.847

### N#Cc1ccc([C@H](O)Cl)cc1, C8H6ClNO

Rotational constants (GHz): 2.716, 0.457, 0.431

17
N#Cc1ccc([C@H](O)Cl)cc1
C 1.648 -1.064 -0.425
C -1.925 1.067 0.545
H 2.305 0.744 -1.374
H -2.937 2.562 -0.096
C -0.531 -0.999 0.584
C 2.848 -1.783 -0.743
C 0.626 -1.700 0.282
C -0.673 0.328 0.187
O -2.146 2.086 -0.359
H -2.772 0.389 0.625
H 0.742 -2.730 0.584
C 0.347 0.959 -0.519
Cl -1.758 1.740 2.229
C 1.508 0.265 -0.826
H -1.325 -1.484 1.135
N 3.817 -2.363 -1.000
H 0.224 1.985 -0.830